# Enthalpies of isomers (computed, gas phase, 298.15 K)

## C4H8OS (±0.013 eV)

{"isomer": "CCC(=S)CO", "enthalpy_above_the_lowest_of_these_ev": 0.000}
{"isomer": "C=C(C)[C@@H](O)S", "enthalpy_above_the_lowest_of_these_ev": 0.060}
{"isomer": "CC(=S)CCO", "enthalpy_above_the_lowest_of_these_ev": 0.075}
{"isomer": "C=CC[C@@H](O)S", "enthalpy_above_the_lowest_of_these_ev": 0.145}
{"isomer": "O[C@@H](S)C1CC1", "enthalpy_above_the_lowest_of_these_ev": 0.418}
{"isomer": "COCCC=S", "enthalpy_above_the_lowest_of_these_ev": 0.724}

## C12H25F2NOSi (±0.03 eV)

{"isomer": "C[Si](C)(C)[C@@H](O)C[C@H]1CCCC[C@H]1NC(F)F", "enthalpy_above_the_lowest_of_these_ev": 0.000}
{"isomer": "C[Si](C)(CC(F)F)[C@@H]1CCCC[C@H](CN)OC1", "enthalpy_above_the_lowest_of_these_ev": 0.630}

## C8H10N2O4 (±0.01 eV)

{"isomer": "C[C@@H]1CO[C@@H](C(=O)Oc2cnon2)C1", "enthalpy_above_the_lowest_of_these_ev": 0.000}
{"isomer": "C[C@@H]1CO[C@H](C(=O)Oc2cnon2)C1", "enthalpy_above_the_lowest_of_these_ev": 0.006}

## C9H15ClF3NO2 (±0.011 eV)

{"isomer": "C[C@@H]1N(C)CC[C@]1(OC(F)(F)F)[C@H](Cl)CO", "enthalpy_above_the_lowest_of_these_ev": 0.000}
{"isomer": "C[C@@H]1N(C)CC[C@@]1(OC(F)(F)F)[C@@H](Cl)CO", "enthalpy_above_the_lowest_of_these_ev": 0.068}
{"isomer": "C[C@@H]1N(C)CC[C@]1(OC(F)(F)F)[C@@H](Cl)CO", "enthalpy_above_the_lowest_of_these_ev": 0.123}
{"isomer": "C[C@@H]1N(C)CC[C@@]1(OC(F)(F)F)[C@H](Cl)CO", "enthalpy_above_the_lowest_of_these_ev": 0.157}